Calculated conformers (isolated molecules, atoms numbered as in the SMILES, hydrogens last, machine-learned potential, ±0.1 kcal/mol)

**NCc1ccc(OB(O)O)cc1**

conformer,shape,ΔE (kcal/mol)
1,H13-N1-C2-C3 57°; N1-C2-C3-C4 -90°; C5-C6-O7-B8 53°; C6-O7-B8-O9 1°; O7-B8-O9-H19 178°,0.00
2,H13-N1-C2-C3 57°; N1-C2-C3-C4 -92°; C5-C6-O7-B8 130°; C6-O7-B8-O9 179°; O7-B8-O9-H19 -1°,0.00
3,H13-N1-C2-C3 -64°; N1-C2-C3-C4 136°; C5-C6-O7-B8 128°; C6-O7-B8-O9 178°; O7-B8-O9-H19 -1°,0.04
4,H13-N1-C2-C3 57°; N1-C2-C3-C4 85°; C5-C6-O7-B8 129°; C6-O7-B8-O9 -2°; O7-B8-O9-H19 -178°,0.05
5,H13-N1-C2-C3 -64°; N1-C2-C3-C4 -46°; C5-C6-O7-B8 117°; C6-O7-B8-O9 -1°; O7-B8-O9-H19 -179°,4.38

**NCc1ccc(OCc2cc(Cl)no2)nc1CO**

conformer,shape,ΔE (kcal/mol)
1,H19-N1-C2-C3 -180°; N1-C2-C3-C4 109°; C5-C6-O7-C8 -177°; C6-O7-C8-C9 178°; O7-C8-C9-C10 105°; hydrogen bond O18-H···N1 1.94 Å,0.00
2,H19-N1-C2-C3 64°; N1-C2-C3-C4 -112°; C5-C6-O7-C8 -171°; C6-O7-C8-C9 76°; O7-C8-C9-C10 -92°; hydrogen bond O18-H···N15 2.01 Å,0.45
3,H19-N1-C2-C3 62°; N1-C2-C3-C4 -104°; C5-C6-O7-C8 173°; C6-O7-C8-C9 -62°; O7-C8-C9-C10 -45°,1.09
4,H19-N1-C2-C3 171°; N1-C2-C3-C4 -17°; C5-C6-O7-C8 180°; C6-O7-C8-C9 -74°; O7-C8-C9-C10 -23°; hydrogen bond O18-H···N15 2.00 Å,1.13
5,H19-N1-C2-C3 -178°; N1-C2-C3-C4 -110°; C5-C6-O7-C8 -179°; C6-O7-C8-C9 -179°; O7-C8-C9-C10 59°; hydrogen bond O18-H···N15 1.98 Å,2.20